**Computed vibrations (gas phase, harmonic)**

**CN(c1cnn[nH]1)[C@H](Br)Oc1cnon1, C6H7BrN6O2**

Harmonic vibrations (cm^-1): 43, 52, 60, 80, 96, 140, 166, 205, 218, 250, 272, 303, 379, 437, 458, 522, 612, 650, 680, 704, 708, 749, 755, 817, 828, 867, 897, 925, 957, 992, 1010, 1048, 1067, 1076, 1080, 1120, 1148, 1174, 1210, 1244, 1264, 1301, 1352, 1392, 1426, 1461, 1464, 1468, 1494, 1499, 1518, 1621, 1640, 3033, 3122, 3147, 3160, 3284, 3284, 3593
Zero-point energy: 96.5 kcal/mol
Entropy at 298.15 K (vibrations below 60 cm^-1 counted as 60): 493.7 J/(mol K)
Rotational constants (GHz): 0.496, 0.405, 0.250

**CN(c1cnnc2cc3ccccc3cc12)P(C)C, C15H16N3P**

Harmonic vibrations (cm^-1): 39, 47, 58, 92, 117, 142, 177, 196, 212, 228, 234, 255, 271, 279, 294, 313, 332, 365, 398, 422, 472, 481, 507, 515, 554, 607, 620, 631, 671, 685, 700, 715, 755, 766, 777, 793, 819, 825, 853, 866, 886, 890, 899, 914, 917, 935, 964, 979, 995, 1021, 1027, 1080, 1133, 1144, 1161, 1176, 1186, 1212, 1238, 1258, 1287, 1303, 1316, 1330, 1336, 1366, 1405, 1427, 1442, 1455, 1462, 1466, 1475, 1477, 1480, 1502, 1512, 1525, 1548, 1580, 1604, 1641, 1677, 3015, 3029, 3031, 3096, 3115, 3117, 3124, 3127, 3139, 3176, 3182, 3194, 3195, 3198, 3207, 3218
Zero-point energy: 175.7 kcal/mol
Entropy at 298.15 K (vibrations below 60 cm^-1 counted as 60): 548.1 J/(mol K)
Rotational constants (GHz): 0.566, 0.247, 0.184

**CN(c1cnncn1)[C@H]1C[C@H](Cl)[C@]2(Cl)CCN[C@H]12, C11H15Cl2N5**

Harmonic vibrations (cm^-1): 36, 38, 48, 86, 96, 112, 137, 152, 166, 182, 206, 260, 271, 304, 326, 333, 394, 419, 434, 464, 531, 559, 568, 603, 628, 664, 679, 735, 787, 800, 821, 840, 871, 894, 902, 937, 955, 972, 991, 996, 1019, 1048, 1052, 1062, 1080, 1104, 1111, 1144, 1149, 1161, 1184, 1196, 1213, 1228, 1241, 1258, 1266, 1278, 1282, 1310, 1327, 1334, 1344, 1347, 1354, 1395, 1418, 1444, 1455, 1478, 1486, 1495, 1500, 1508, 1530, 1540, 1573, 1613, 3030, 3052, 3055, 3078, 3093, 3097, 3099, 3127, 3137, 3144, 3149, 3164, 3192, 3211, 3570
Zero-point energy: 167.1 kcal/mol
Entropy at 298.15 K (vibrations below 60 cm^-1 counted as 60): 543.4 J/(mol K)
Rotational constants (GHz): 0.552, 0.246, 0.220